Reaction thermochemistry, computed (gas phase, 298.15 K, ±0.6 kcal/mol)

{"reaction": "NC(=O)C1CCC(CF)CC1 + C (methane) -> CC1CCC(C(N)=O)CC1 + CF (fluoromethane)", "delta_h_kcal_per_mol": 5.7, "gibbs_energy_of_reaction_kcal_per_mol": 4.5}
{"reaction": "NC(=O)C1CCC(CF)CC1 + ClCl (chlorine) -> NC(=O)C1CCC(Cl)(CF)CC1 + Cl (hydrogen chloride)", "delta_h_kcal_per_mol": -32.7, "gibbs_energy_of_reaction_kcal_per_mol": -31.5}
{"reaction": "CC(C)C1CC(Cl)CO1 -> CC(C)C1CC=CO1 + Cl (hydrogen chloride)", "delta_h_kcal_per_mol": 11.3, "gibbs_energy_of_reaction_kcal_per_mol": 0.7}
{"reaction": "CC(C)C1CC(Cl)CO1 + O (water) -> CC(C)C1CC(O)CO1 + Cl (hydrogen chloride)", "delta_h_kcal_per_mol": 4.6, "gibbs_energy_of_reaction_kcal_per_mol": 5.8}